Computed geometry of CS(=O)(=O)C[C@H](O)CO[N+](=O)[O-], C4H9NO6S (isolated molecules, Å, at the energy minimum):

21
C4H9NO6S
C -0.36 2.50 -0.47
S -1.66 1.31 -0.57
O -1.76 0.90 -1.95
O -2.80 1.84 0.10
C -1.06 -0.08 0.35
C -0.01 -0.88 -0.43
O -0.58 -1.59 -1.50
C 0.61 -1.95 0.46
O 1.23 -1.39 1.62
N 2.51 -0.85 1.38
O 2.98 -0.33 2.35
O 2.97 -0.97 0.28
H -0.69 3.35 -1.06
H -0.22 2.79 0.57
H 0.56 2.09 -0.89
H -1.94 -0.70 0.53
H -0.68 0.29 1.30
H 0.78 -0.22 -0.78
H -1.04 -0.95 -2.05
H -0.16 -2.60 0.87
H 1.32 -2.55 -0.11

Rotational constants (GHz): 1.451, 0.450, 0.401